## Enthalpies of isomers, calculated (gas phase, 298.15 K, ±0.3 kcal/mol)

### C5H9NOS

| isomer | relative enthalpy (kcal/mol) |
| --- | --- |
| CS/C=C/CC(N)=O | 0.8 |
| CS/C=C\CC(N)=O | 0.0 |

### C9H13NO2

| isomer | relative enthalpy (kcal/mol) |
| --- | --- |
| C[C@H]1CC[C@H](C(=O)O)[C@@H](C#N)C1 | 0.3 |
| C[C@H]1CC[C@@H](C(=O)O)[C@H](C#N)C1 | 0.0 |
| C[C@H]1CC[C@@H](C(=O)O)[C@@H](C#N)C1 | 1.8 |
| C[C@H]1CC[C@H](C(=O)O)[C@H](C#N)C1 | 0.6 |

### C3H8ClNOSi

| isomer | relative enthalpy (kcal/mol) |
| --- | --- |
| N=C(C[SiH3])OCCl | 22.6 |
| O=CN(C[SiH3])CCl | 16.5 |
| O=N[C@H](C[SiH3])CCl | 66.9 |
| NC(=O)[SiH2]CCCl | 0.0 |

### C3H8N2O2

| isomer | relative enthalpy (kcal/mol) |
| --- | --- |
| CN(C)CON=O | 85.3 |
| NCNC(=O)CO | 10.1 |
| CN(CCO)N=O | 70.7 |
| NC(=O)CNCO | 8.9 |
| NC(=O)NCCO | 0.0 |
| NCC[C@H](O)N=O | 68.9 |